Heats of reaction, computed (isolated molecules, 298.15 K, machine-learned potential, ±0.03 eV):

reaction: heat of reaction (eV); Gibbs energy of reaction (eV)
CC(C)(C)c1cccc(CCN)c1 + chlorine (ClCl) = CC(C)(C)c1cc(Cl)cc(CCN)c1 + hydrogen chloride (Cl): -1.297; -1.276
CC(C)(C)c1cccc(CCN)c1 + chlorine (ClCl) = CC(C)(CCl)c1cccc(CCN)c1 + hydrogen chloride (Cl): -1.253; -1.213